Deprotonation enthalpies (computed, isolated molecules, 298.15 K, machine-learned potential, ±2 kJ/mol):

O=C(O)c1coc(Br)n1:

ion formed: atom, deprotonation enthalpy (kJ/mol)
O=C([O-])c1coc(Br)n1: O, 1402.1

C#CCC=NCCC(=O)O:

C#CCC=NCCC(=O)[O-]: O, 1427.9
C#CCC=NC[CH-]C(=O)O: C, 1512.3
[C-]#CCC=NCCC(=O)O: C, 1538.3

OCCC#Cc1c(F)ccnc1Br:

[O-]CCC#Cc1c(F)ccnc1Br: O, 1536.2